# Reaction enthalpies from bond strengths (calculated, gas phase, 298.15 K, bond dissociation enthalpies in kcal/mol, machine-learned potential, ±0.5 kcal/mol)

NC1COC(Br)C1 + N -> NBr + NC1CCOC1
Broken: Br-C in NC1COC(Br)C1 69.2, N-H in N 107.2
Formed: Br-N in NBr 52.1, C-H in NC1CCOC1 93.2
ΔH = 176.4 - 145.3 = 31.1 kcal/mol